Calculated isomers (isolated molecules, 298.15 K)

**C9H14N2 (±0.9 kJ/mol)**

isomer: ΔH relative to the lowest isomer listed (kJ/mol)
C=C[C@H]1C[C@@H](C)[C@H](C#N)CN1: 0.0
C=C[C@H]1C[C@@H](C)[C@@H](C#N)CN1: 3.4
C=C[C@H]1C[C@H](C)[C@H](C#N)CN1: 7.8
C=C[C@H]1C[C@H](C)[C@@H](C#N)CN1: 10.2

**C10H20O (±2 kJ/mol)**

CC(C)(C)[C@H]1CCC[C@@H](O)C1: 0.0
CC(C)/C=C(\O)CC(C)(C)C: 48.8
CCCC(C)(C)[C@H]1CCCO1: 50.4
CO[C@H]1C[C@H](C)C[C@@H]1C(C)C: 56.5
OCCC1CCCCCCC1: 75.4
CC(C)(C)[C@H]1O[C@@H]1C(C)(C)C: 91.6

**C5H7FO3 (±1.7 kJ/mol)**

CC(=O)OC[C@H](F)C=O: 0.0
O=C(O)[C@H](O)/C=C/CF: 6.0
O=C(O)C/C=C\OCF: 14.2
O=C(F)/C=C/[C@H](O)CO: 16.4
O=C(/C=C(\O)CO)CF: 29.5
CO[C@H]1COC(=O)[C@@H]1F: 42.6
O=C(CF)C(=O)CCO: 56.1
COC(=O)[C@H]1OC[C@H]1F: 102.7

**C11H18 (±0.9 kJ/mol)**

C#C[C@H]1CCCC[C@H]1C(C)C: 0.0
C#C[C@H]1CCCC[C@@H]1C(C)C: 0.5

**C10H14N2O5 (±1.1 kJ/mol)**

COC(=O)[C@]1(NC(C)=O)[C@H]([N+](=O)[O-])C[C@H]2C[C@H]21: 0.0
COC(=O)[C@]1(NC(C)=O)[C@@H]2C[C@@H]2C[C@@H]1[N+](=O)[O-]: 12.6
COC(=O)[C@]1(NC(C)=O)[C@H]2C[C@H]2C[C@H]1[N+](=O)[O-]: 16.0

**C8H12 (±0.8 kJ/mol)**

C=C/C(=C\C)C1CC1: 0.0
C=C/C(=C/C)C1CC1: 0.2

**C7H9N3O2S (±2 kJ/mol)**

NC(=O)c1cccc(SCNO)n1: 0.0
CCc1nc(SC)cc([N+](=O)[O-])n1: 165.4

**C17H28N2O2S2 (±1.4 kJ/mol)**

CC[C@]1(CSc2cc[nH]n2)[C@H]2[C@H](C)[C@H](C)CC[C@H]2[C@H]1S(C)(=O)=O: 0.0
CC[C@]1(CSc2cc[nH]n2)[C@H]2[C@@H](C)[C@H](C)CC[C@H]2[C@@H]1S(C)(=O)=O: 2.5
CC[C@]1(CSc2cc[nH]n2)[C@@H]2[C@H](C)[C@@H](C)CC[C@H]2[C@@H]1S(C)(=O)=O: 11.4
CC[C@]1(CSc2cc[nH]n2)[C@@H]2[C@H](C)[C@H](C)CC[C@@H]2[C@@H]1S(C)(=O)=O: 19.1